Computed conformers (gas phase, atoms numbered as in the SMILES, hydrogens last, from a machine-learned potential, ±0.004 eV)

CC(C)(C)[C@@H]1CO[C@@H](CO)C1

| conformer | shape | ΔE (eV) |
| --- | --- | --- |
| 1 | C1-C2-C5-C6 179°; O7-C8-C9-O10 60°; C8-C9-O10-H27 -54° | 0.000 |
| 2 | C1-C2-C5-C6 -179°; O7-C8-C9-O10 -53°; C8-C9-O10-H27 48°; hydrogen bond O10-H···O7 2.23 Å | 0.024 |
| 3 | C1-C2-C5-C6 -60°; O7-C8-C9-O10 -174°; C8-C9-O10-H27 72° | 0.108 |
| 4 | C1-C2-C5-C6 -178°; O7-C8-C9-O10 -173°; C8-C9-O10-H27 175° | 0.114 |
| 5 | C1-C2-C5-C6 60°; O7-C8-C9-O10 74°; C8-C9-O10-H27 -166° | 0.124 |

CC(=O)Oc1nc2ccc(Br)cc2[nH]1

| conformer | shape | ΔE (eV) |
| --- | --- | --- |
| 1 | C1-C2-O4-C5 -180°; C2-O4-C5-N6 178°; hydrogen bond N14-H···O3 2.02 Å | 0.000 |
| 2 | C1-C2-O4-C5 17°; C2-O4-C5-N6 37° | 0.182 |

CC(=O)OCC(=O)/N=C/[S@@](C)=O

| conformer | shape | ΔE (eV) |
| --- | --- | --- |
| 1 | C1-C2-O4-C5 177°; C2-O4-C5-C6 -62°; O4-C5-C6-O7 -31°; C5-C6-N8-C9 -113°; N8-C9-S10-C11 62° | 0.000 |
| 2 | C1-C2-O4-C5 180°; C2-O4-C5-C6 65°; O4-C5-C6-O7 -163°; C5-C6-N8-C9 -117°; N8-C9-S10-C11 61° | 0.007 |
| 3 | C1-C2-O4-C5 -176°; C2-O4-C5-C6 63°; O4-C5-C6-O7 27°; C5-C6-N8-C9 127°; N8-C9-S10-C11 78° | 0.008 |
| 4 | C1-C2-O4-C5 -178°; C2-O4-C5-C6 62°; O4-C5-C6-O7 32°; C5-C6-N8-C9 121°; N8-C9-S10-C11 75° | 0.008 |
| 5 | C1-C2-O4-C5 179°; C2-O4-C5-C6 65°; O4-C5-C6-O7 -163°; C5-C6-N8-C9 -118°; N8-C9-S10-C11 56° | 0.008 |